Tautomeric equilibria, computed (gas phase, 298.15 K, ±0.4 to 1 kcal/mol):

{"tautomer_a": "O=[N+]([O-])CSC(O)=CBr", "tautomer_b": "O=C(CBr)SC[N+](=O)[O-]", "delta_h_a_to_b_kcal_per_mol": -14.7, "delta_g_a_to_b_kcal_per_mol": -15.2}
{"tautomer_a": "O=C(CBr)SC=[N+]([O-])O", "tautomer_b": "O=C(CBr)SC[N+](=O)[O-]", "delta_h_a_to_b_kcal_per_mol": -12.1, "delta_g_a_to_b_kcal_per_mol": -11.7}
{"tautomer_a": "[O-][N+](O)=CSC(O)=CBr", "tautomer_b": "O=C(CBr)SC[N+](=O)[O-]", "delta_h_a_to_b_kcal_per_mol": -25.5, "delta_g_a_to_b_kcal_per_mol": -26.0}
{"tautomer_a": "CC(O)=Nc1cccc(NCS)c1", "tautomer_b": "CC(=O)Nc1cccc(NCS)c1", "delta_h_a_to_b_kcal_per_mol": -10.8, "delta_g_a_to_b_kcal_per_mol": -11.0}
{"tautomer_a": "C=C(O)Nc1cccc(NCS)c1", "tautomer_b": "CC(=O)Nc1cccc(NCS)c1", "delta_h_a_to_b_kcal_per_mol": -24.8, "delta_g_a_to_b_kcal_per_mol": -25.4}
{"tautomer_a": "ONc1nonc1C=C(O)c1cccc(COc2ccccc2)n1", "tautomer_b": "O=C(Cc1nonc1NO)c1cccc(COc2ccccc2)n1", "delta_h_a_to_b_kcal_per_mol": -3.3, "delta_g_a_to_b_kcal_per_mol": -2.8}
{"tautomer_a": "O=NC1=NONC1=CC(=O)C1C=CC=C(COc2ccccc2)N1", "tautomer_b": "O=C(Cc1nonc1NO)c1cccc(COc2ccccc2)n1", "delta_h_a_to_b_kcal_per_mol": -62.7, "delta_g_a_to_b_kcal_per_mol": -61.7}
{"tautomer_a": "O=C(C=C1NON=C1NO)c1cccc(COc2ccccc2)n1", "tautomer_b": "O=C(Cc1nonc1NO)c1cccc(COc2ccccc2)n1", "delta_h_a_to_b_kcal_per_mol": -19.9, "delta_g_a_to_b_kcal_per_mol": -18.0}
{"tautomer_a": "O=NC1NON=C1C=C(O)c1cccc(COc2ccccc2)n1", "tautomer_b": "O=C(Cc1nonc1NO)c1cccc(COc2ccccc2)n1", "delta_h_a_to_b_kcal_per_mol": -37.0, "delta_g_a_to_b_kcal_per_mol": -36.0}